Conformers (computed, gas phase, atoms numbered as in the SMILES, hydrogens last, machine-learned potential, ±0.004 eV)

**C=C(C)[C@H]1CC[C@H](c2ccco2)C1**

conformer: shape, ΔE (eV)
1: C1-C2-C4-C5 1°; C6-C7-C8-C9 116°, 0.000
2: C1-C2-C4-C5 -11°; C6-C7-C8-C9 122°, 0.012
3: C1-C2-C4-C5 112°; C6-C7-C8-C9 1°, 0.015
4: C1-C2-C4-C5 129°; C6-C7-C8-C9 117°, 0.015
5: C1-C2-C4-C5 -105°; C6-C7-C8-C9 125°, 0.022

**C=C(C)[C@H]1CC[C@@H](c2ccco2)C1**

1: C1-C2-C4-C5 -120°; C6-C7-C8-C9 -123°, 0.000
2: C1-C2-C4-C5 115°; C6-C7-C8-C9 -121°, 0.004
3: C1-C2-C4-C5 0°; C6-C7-C8-C9 -122°, 0.004
4: C1-C2-C4-C5 -120°; C6-C7-C8-C9 118°, 0.005
5: C1-C2-C4-C5 125°; C6-C7-C8-C9 -123°, 0.005